Acidities (calculated, isolated molecules, 298.15 K, machine-learned potential, ±0.02 eV):

C#Cc1ccc(C#C)cc1:

ion formed: atom | deprotonation enthalpy (eV)
- [C-]#Cc1ccc(C#C)cc1: C | 15.903

Nc1cccnc1OC(F)(F)F:

- [NH-]c1cccnc1OC(F)(F)F: N | 15.335

[N-]=[N+]=CC1CC(C=O)CO1:

- [N-]=[N+]=CC1C[C-](C=O)CO1: C | 15.333

NCc1cccc2cc(O)[nH]c12:

- NCc1cccc2cc([O-])[nH]c12: O | 14.589
- NCc1cccc2cc(O)[n-]c12: N | 14.750

CS(=O)C=CCO:

- CS(=O)C=CC[O-]: O | 15.585
- [CH2-]S(=O)C=CCO: C | 15.871

CC#CC1C(=O)NC1C(C)(C)C:

- CC#CC1C(=O)[N-]C1C(C)(C)C: N | 15.283
- CC#C[C-]1C(=O)NC1C(C)(C)C: C | 15.482

C[Si](C)(C)NC(=O)C(=CNO)c1onnc1C(=O)COC(F)(F)F:

- C[Si](C)(C)NC(=O)C(=C[N-]O)c1onnc1C(=O)COC(F)(F)F: N | 13.846
- C[Si](C)(C)NC(=O)C(=CN[O-])c1onnc1C(=O)COC(F)(F)F: O | 13.912
- C[Si](C)(C)[N-]C(=O)C(=CNO)c1onnc1C(=O)COC(F)(F)F: N | 14.571